Computed positions (Å), relaxed molecules. Atoms in the order of the SMILES, hydrogens last

C#CC[SiH2]Cc1ccc(OC)cc1

atom x y z
C1 -1.218 3.864 -0.580
C2 -1.303 2.855 -1.238
C3 -1.324 1.641 -2.040
Si4 0.392 1.258 -2.720
C5 1.596 1.080 -1.294
C6 1.123 0.024 -0.333
C7 1.395 -1.331 -0.560
C8 0.920 -2.312 0.292
C9 0.149 -1.963 1.402
O10 -0.272 -2.997 2.180
C11 -1.034 -2.664 3.323
C12 -0.136 -0.624 1.645
C13 0.352 0.353 0.776
H14 -1.173 4.752 -0.002
H15 -2.029 1.745 -2.867
H16 -1.652 0.796 -1.432
H17 0.321 -0.011 -3.475
H18 0.804 2.346 -3.633
H19 1.678 2.046 -0.793
H20 2.584 0.834 -1.688
H21 1.990 -1.617 -1.418
H22 1.138 -3.356 0.120
H23 -1.959 -2.155 3.048
H24 -0.464 -2.031 4.007
H25 -1.270 -3.603 3.811
H26 -0.724 -0.323 2.498
H27 0.120 1.392 0.972

C=C[C@@H](C#CC)S/C=C/F

atom x y z
C1 -1.270 0.708 2.015
C2 -1.710 -0.388 1.399
C3 -1.407 -0.748 -0.027
C4 -0.736 0.295 -0.785
C5 -0.142 1.151 -1.395
C6 0.562 2.187 -2.144
S7 -0.441 -2.320 -0.075
C8 1.024 -1.801 0.727
C9 2.146 -1.726 0.020
F10 3.314 -1.419 0.599
H11 -1.513 0.893 3.051
H12 -0.671 1.439 1.493
H13 -2.305 -1.119 1.931
H14 -2.332 -1.036 -0.530
H15 -0.036 2.519 -2.991
H16 1.511 1.811 -2.522
H17 0.765 3.049 -1.512
H18 1.015 -1.584 1.786
H19 2.228 -1.911 -1.040

C[S@@](=O)[C@H](O)CC(=O)COc1ccccc1

atom x y z
C1 3.260 2.472 0.782
S2 1.893 1.542 0.093
O3 2.273 1.211 -1.317
C4 2.289 -0.057 0.946
O5 3.349 -0.617 0.245
C6 1.043 -0.922 0.916
C7 -0.012 -0.421 1.869
O8 0.183 0.506 2.625
C9 -1.340 -1.162 1.912
O10 -1.652 -1.850 0.725
C11 -1.993 -1.084 -0.360
C12 -2.299 -1.794 -1.520
C13 -2.637 -1.110 -2.675
C14 -2.672 0.284 -2.687
C15 -2.364 0.980 -1.530
C16 -2.024 0.307 -0.357
H17 3.053 2.665 1.833
H18 3.318 3.406 0.230
H19 4.173 1.893 0.654
H20 2.592 0.168 1.966
H21 3.235 -0.319 -0.679
H22 1.306 -1.946 1.193
H23 0.638 -0.978 -0.097
H24 -2.123 -0.462 2.205
H25 -1.260 -1.928 2.685
H26 -2.264 -2.873 -1.493
H27 -2.872 -1.665 -3.572
H28 -2.930 0.816 -3.591
H29 -2.380 2.061 -1.526
H30 -1.786 0.878 0.528

O=C(/C=C/[C@@H](O)c1ccncc1)[C@H]1CO1

atom x y z
O1 -2.050 3.046 -0.629
C2 -1.903 2.010 -0.013
C3 -0.768 1.080 -0.237
C4 0.176 1.383 -1.131
C5 1.358 0.528 -1.475
O6 2.481 1.399 -1.467
C7 1.537 -0.649 -0.549
C8 2.150 -0.501 0.691
C9 2.260 -1.613 1.517
N10 1.809 -2.829 1.196
C11 1.224 -2.958 0.005
C12 1.068 -1.910 -0.895
C13 -2.916 1.618 1.015
C14 -3.433 0.243 1.039
O15 -2.501 0.686 2.015
H16 -0.723 0.179 0.359
H17 0.102 2.316 -1.678
H18 1.197 0.143 -2.490
H19 3.249 0.899 -1.752
H20 2.532 0.459 1.003
H21 2.732 -1.524 2.488
H22 0.866 -3.949 -0.245
H23 0.589 -2.080 -1.851
H24 -3.547 2.427 1.356
H25 -4.439 0.076 1.400
H26 -3.048 -0.481 0.330

CC(=O)[C@@H](Br)Cc1ccc(N)cc1

atom x y z
C1 0.037 3.395 0.714
C2 -0.272 2.511 -0.460
O3 0.423 2.461 -1.447
C4 -1.523 1.646 -0.343
Br5 -2.995 2.820 -0.901
C6 -1.483 0.390 -1.191
C7 -0.513 -0.602 -0.599
C8 -0.921 -1.470 0.415
C9 -0.038 -2.368 0.996
C10 1.292 -2.422 0.574
N11 2.201 -3.283 1.195
C12 1.708 -1.556 -0.438
C13 0.818 -0.661 -1.013
H14 0.399 2.766 1.530
H15 -0.862 3.904 1.062
H16 0.802 4.115 0.446
H17 -1.739 1.422 0.700
H18 -2.484 -0.039 -1.227
H19 -1.192 0.661 -2.204
H20 -1.951 -1.452 0.749
H21 -0.378 -3.032 1.781
H22 2.991 -3.528 0.623
H23 1.782 -4.101 1.606
H24 2.736 -1.586 -0.775
H25 1.160 0.008 -1.790

Nc1ccc([C@@H]2CCC=C[C@H]2F)cc1

atom x y z
N1 3.936 1.868 -1.978
C2 2.763 1.289 -1.484
C3 2.622 1.018 -0.122
C4 1.435 0.498 0.373
C5 0.351 0.232 -0.465
C6 -0.935 -0.340 0.071
C7 -1.537 0.492 1.206
C8 -2.927 -0.010 1.577
C9 -2.968 -1.505 1.685
C10 -1.990 -2.294 1.238
C11 -0.764 -1.768 0.561
F12 -0.482 -2.596 -0.528
C13 0.502 0.507 -1.821
C14 1.684 1.030 -2.329
H15 4.103 1.681 -2.953
H16 4.754 1.666 -1.428
H17 3.446 1.220 0.550
H18 1.359 0.296 1.434
H19 -1.661 -0.381 -0.747
H20 -1.568 1.540 0.909
H21 -0.885 0.428 2.082
H22 -3.653 0.312 0.823
H23 -3.253 0.436 2.519
H24 -3.838 -1.953 2.149
H25 -2.051 -3.370 1.341
H26 0.106 -1.838 1.221
H27 -0.318 0.303 -2.497
H28 1.773 1.237 -3.388

O=C(Cc1ccco1)O/N=C\C(F)(F)F

atom x y z
O1 1.047 2.663 1.528
C2 0.961 1.682 0.863
C3 1.468 1.508 -0.552
C4 0.576 0.703 -1.421
C5 0.720 -0.478 -2.069
C6 -0.528 -0.732 -2.724
C7 -1.331 0.314 -2.417
O8 -0.675 1.204 -1.624
O9 0.400 0.493 1.279
N10 -0.066 0.552 2.594
C11 -0.635 -0.543 2.905
C12 -0.810 -1.749 2.010
F13 -1.465 -2.697 2.690
F14 -1.520 -1.468 0.923
F15 0.357 -2.262 1.627
H16 1.625 2.509 -0.949
H17 2.436 1.013 -0.493
H18 1.600 -1.096 -2.071
H19 -0.790 -1.576 -3.335
H20 -2.342 0.569 -2.670
H21 -1.028 -0.607 3.909

C=CO[C@@H](/C=C/Br)[C@@H]1CO1

atom x y z
C1 0.553 -1.942 -1.877
C2 1.106 -0.733 -1.798
O3 0.738 0.307 -1.001
C4 -0.477 0.181 -0.278
C5 -0.337 -0.582 1.008
C6 0.823 -1.050 1.444
Br7 0.982 -1.998 3.061
C8 -0.955 1.598 -0.060
C9 -0.638 2.346 1.152
O10 -1.940 1.773 0.952
H11 0.966 -2.646 -2.580
H12 -0.274 -2.261 -1.262
H13 1.957 -0.450 -2.399
H14 -1.213 -0.328 -0.911
H15 -1.246 -0.721 1.579
H16 1.756 -0.937 0.914
H17 -1.141 2.146 -0.977
H18 -0.051 1.873 1.926
H19 -0.611 3.426 1.110